A distorted molecule, calculated positions (Å) and forces (eV/Å, ±0.009). Atoms in the order of the SMILES, hydrogens last

OB(O)CCC(F)F:

Energy above the relaxed shape: 1.34 eV

atom x y z Fx Fy Fz
O1 0.24 -2.40 -0.90 -0.85 1.61 0.48
B2 0.77 -1.10 -0.55 -2.98 -2.65 -1.29
O3 1.96 -1.12 0.02 0.82 1.79 0.29
C4 0.03 0.24 -0.96 -4.58 -2.57 0.83
C5 -0.01 1.23 0.11 3.57 2.02 1.29
C6 -0.81 0.87 1.26 -3.75 2.07 0.80
F7 -2.10 0.86 0.81 -1.79 -0.02 -0.47
F8 -0.67 -0.31 1.78 1.45 -2.46 0.63
H9 -0.75 -2.44 -1.04 1.89 0.41 0.14
H10 2.22 -1.99 0.22 0.52 -1.48 0.29
H11 0.57 0.51 -1.78 1.19 1.43 -2.48
H12 -1.17 0.11 -1.26 3.30 -0.16 0.27
H13 -0.23 2.27 -0.17 -0.16 -0.56 0.08
H14 0.96 1.27 0.64 0.39 0.35 -0.73
H15 -0.89 1.58 2.08 0.98 0.25 -0.15